## Bond lengths and angles (computed, gas phase, atoms numbered as in the SMILES, hydrogens last)

### O=C(O)[C@H]1C[C@H]1/C=C/[C@H]1CO1

| bond | length (Å) |
| --- | --- |
| O1=C2 | 1.207 |
| C2-O3 | 1.348 |
| C2-C4 | 1.476 |
| C4-C5 | 1.502 |
| C5-C6 | 1.495 |
| C6-C7 | 1.472 |
| C7=C8 | 1.335 |
| C8-C9 | 1.480 |
| C9-C10 | 1.460 |
| C10-O11 | 1.430 |
| C6-C4 | 1.533 |
| O11-C9 | 1.437 |

| angle | value (degrees) |
| --- | --- |
| O1-C2-O3 | 122.5 |
| O1-C2-C4 | 126.1 |
| O3-C2-C4 | 111.5 |
| C2-C4-C5 | 118.2 |
| C2-C4-C6 | 118.7 |
| C5-C4-C6 | 59.0 |
| C4-C5-C6 | 61.5 |
| C5-C6-C7 | 120.6 |
| C5-C6-C4 | 59.5 |
| C7-C6-C4 | 121.1 |
| C6-C7-C8 | 123.1 |
| C7-C8-C9 | 123.4 |
| C8-C9-C10 | 121.9 |
| C8-C9-O11 | 116.4 |

### O=C(O)[C@H]1C[C@H]1/C=C\[C@H]1CO1

| bond | length (Å) |
| --- | --- |
| O1=C2 | 1.206 |
| C2-O3 | 1.348 |
| C2-C4 | 1.477 |
| C4-C5 | 1.500 |
| C5-C6 | 1.497 |
| C6-C7 | 1.474 |
| C7=C8 | 1.338 |
| C8-C9 | 1.472 |
| C9-C10 | 1.466 |
| C10-O11 | 1.424 |
| C6-C4 | 1.533 |
| O11-C9 | 1.438 |

| angle | value (degrees) |
| --- | --- |
| O1-C2-O3 | 122.5 |
| O1-C2-C4 | 126.0 |
| O3-C2-C4 | 111.4 |
| C2-C4-C5 | 118.1 |
| C2-C4-C6 | 118.9 |
| C5-C4-C6 | 59.1 |
| C4-C5-C6 | 61.6 |
| C5-C6-C7 | 120.3 |
| C5-C6-C4 | 59.3 |
| C7-C6-C4 | 121.0 |
| C6-C7-C8 | 125.6 |
| C7-C8-C9 | 126.4 |
| C8-C9-C10 | 120.5 |
| C8-C9-O11 | 115.3 |

### O=C(O)[C@H]1C[C@H]1/C=C\[C@@H]1CO1

| bond | length (Å) |
| --- | --- |
| O1=C2 | 1.206 |
| C2-O3 | 1.349 |
| C2-C4 | 1.477 |
| C4-C5 | 1.501 |
| C5-C6 | 1.495 |
| C6-C7 | 1.474 |
| C7=C8 | 1.338 |
| C8-C9 | 1.472 |
| C9-C10 | 1.466 |
| C10-O11 | 1.425 |
| C6-C4 | 1.534 |
| O11-C9 | 1.439 |

| angle | value (degrees) |
| --- | --- |
| O1-C2-O3 | 122.5 |
| O1-C2-C4 | 126.1 |
| O3-C2-C4 | 111.5 |
| C2-C4-C5 | 118.1 |
| C2-C4-C6 | 118.7 |
| C5-C4-C6 | 59.0 |
| C4-C5-C6 | 61.6 |
| C5-C6-C7 | 119.9 |
| C5-C6-C4 | 59.4 |
| C7-C6-C4 | 121.0 |
| C6-C7-C8 | 125.7 |
| C7-C8-C9 | 126.4 |
| C8-C9-C10 | 120.3 |
| C8-C9-O11 | 115.4 |

### O=C(O)[C@H]1C[C@H]1/C=C/F

| bond | length (Å) |
| --- | --- |
| O1=C2 | 1.204 |
| C2-O3 | 1.350 |
| C2-C4 | 1.477 |
| C4-C5 | 1.504 |
| C5-C6 | 1.490 |
| C6-C7 | 1.478 |
| C7=C8 | 1.324 |
| C8-F9 | 1.341 |
| C6-C4 | 1.532 |

| angle | value (degrees) |
| --- | --- |
| O1-C2-O3 | 122.6 |
| O1-C2-C4 | 125.9 |
| O3-C2-C4 | 111.4 |
| C2-C4-C5 | 117.2 |
| C2-C4-C6 | 117.9 |
| C5-C4-C6 | 58.8 |
| C4-C5-C6 | 61.5 |
| C5-C6-C7 | 123.5 |
| C5-C6-C4 | 59.7 |
| C7-C6-C4 | 121.9 |
| C6-C7-C8 | 123.3 |
| C7-C8-F9 | 121.3 |

### O=C(O)[C@H]1C[C@@H]1/C=C\F

| bond | length (Å) |
| --- | --- |
| O1=C2 | 1.206 |
| C2-O3 | 1.348 |
| C2-C4 | 1.475 |
| C4-C5 | 1.506 |
| C5-C6 | 1.495 |
| C6-C7 | 1.478 |
| C7=C8 | 1.327 |
| C8-F9 | 1.348 |
| C6-C4 | 1.523 |

| angle | value (degrees) |
| --- | --- |
| O1-C2-O3 | 122.6 |
| O1-C2-C4 | 125.3 |
| O3-C2-C4 | 112.1 |
| C2-C4-C5 | 116.9 |
| C2-C4-C6 | 115.6 |
| C5-C4-C6 | 59.1 |
| C4-C5-C6 | 61.0 |
| C5-C6-C7 | 122.9 |
| C5-C6-C4 | 59.9 |
| C7-C6-C4 | 120.8 |
| C6-C7-C8 | 128.1 |
| C7-C8-F9 | 122.3 |

### O=C(O)[C@H]1C[C@H]1/C=C/Oc1ccccc1

| bond | length (Å) |
| --- | --- |
| O1=C2 | 1.207 |
| C2-O3 | 1.349 |
| C2-C4 | 1.474 |
| C4-C5 | 1.503 |
| C5-C6 | 1.488 |
| C6-C7 | 1.477 |
| C7=C8 | 1.329 |
| C8-O9 | 1.367 |
| O9-C10 | 1.375 |
| C10:C11 | 1.390 |
| C11:C12 | 1.393 |
| C12:C13 | 1.389 |
| C13:C14 | 1.393 |
| C14:C15 | 1.387 |
| C6-C4 | 1.540 |
| C15:C10 | 1.391 |

| angle | value (degrees) |
| --- | --- |
| O1-C2-O3 | 122.3 |
| O1-C2-C4 | 126.0 |
| O3-C2-C4 | 111.7 |
| C2-C4-C5 | 117.2 |
| C2-C4-C6 | 117.8 |
| C5-C4-C6 | 58.5 |
| C4-C5-C6 | 62.0 |
| C5-C6-C7 | 124.1 |
| C5-C6-C4 | 59.5 |
| C7-C6-C4 | 121.7 |
| C6-C7-C8 | 123.9 |
| C7-C8-O9 | 121.2 |
| C8-O9-C10 | 116.2 |
| O9-C10-C11 | 122.4 |